# Computed bond dissociation enthalpy by substituent (isolated molecules, 298.15 K, ±0.03 eV)

{"substituent": "tert-butyl", "molecule": "CC(C)(C)c1cocc1Cc1ccccc1", "product": "CC(C)(C)c1[c]occ1Cc1ccccc1 + [H]", "bond_dissociation_enthalpy_ev": 5.146}
{"substituent": "acetyl", "molecule": "CC(=O)c1cocc1Cc1ccccc1", "product": "CC(=O)c1[c]occ1Cc1ccccc1 + [H]", "bond_dissociation_enthalpy_ev": 5.147}
{"substituent": "dimethylamino", "molecule": "CN(C)c1cocc1Cc1ccccc1", "product": "CN(C)c1[c]occ1Cc1ccccc1 + [H]", "bond_dissociation_enthalpy_ev": 5.151}
{"substituent": "isopropyl", "molecule": "CC(C)c1cocc1Cc1ccccc1", "product": "CC(C)c1[c]occ1Cc1ccccc1 + [H]", "bond_dissociation_enthalpy_ev": 5.166}
{"substituent": "formyl", "molecule": "O=Cc1cocc1Cc1ccccc1", "product": "O=Cc1[c]occ1Cc1ccccc1 + [H]", "bond_dissociation_enthalpy_ev": 5.166}
{"substituent": "ethyl", "molecule": "CCc1cocc1Cc1ccccc1", "product": "CCc1[c]occ1Cc1ccccc1 + [H]", "bond_dissociation_enthalpy_ev": 5.174}
{"substituent": "H", "molecule": "c1ccc(Cc2ccoc2)cc1", "product": "[c]1cc(Cc2ccccc2)co1 + [H]", "bond_dissociation_enthalpy_ev": 5.175}
{"substituent": "aminomethyl", "molecule": "NCc1cocc1Cc1ccccc1", "product": "NCc1[c]occ1Cc1ccccc1 + [H]", "bond_dissociation_enthalpy_ev": 5.176}
{"substituent": "carbamoyl", "molecule": "NC(=O)c1cocc1Cc1ccccc1", "product": "NC(=O)c1[c]occ1Cc1ccccc1 + [H]", "bond_dissociation_enthalpy_ev": 5.178}
{"substituent": "cyclopropyl", "molecule": "c1ccc(Cc2cocc2C2CC2)cc1", "product": "[c]1occ(Cc2ccccc2)c1C1CC1 + [H]", "bond_dissociation_enthalpy_ev": 5.180}
{"substituent": "vinyl", "molecule": "C=Cc1cocc1Cc1ccccc1", "product": "C=Cc1[c]occ1Cc1ccccc1 + [H]", "bond_dissociation_enthalpy_ev": 5.186}
{"substituent": "hydroxymethyl", "molecule": "OCc1cocc1Cc1ccccc1", "product": "OCc1[c]occ1Cc1ccccc1 + [H]", "bond_dissociation_enthalpy_ev": 5.191}
{"substituent": "trifluoromethyl", "molecule": "FC(F)(F)c1cocc1Cc1ccccc1", "product": "FC(F)(F)c1[c]occ1Cc1ccccc1 + [H]", "bond_dissociation_enthalpy_ev": 5.203}
{"substituent": "methylthio", "molecule": "CSc1cocc1Cc1ccccc1", "product": "CSc1[c]occ1Cc1ccccc1 + [H]", "bond_dissociation_enthalpy_ev": 5.210}
{"substituent": "mercapto", "molecule": "Sc1cocc1Cc1ccccc1", "product": "Sc1[c]occ1Cc1ccccc1 + [H]", "bond_dissociation_enthalpy_ev": 5.213}
{"substituent": "methoxy", "molecule": "COc1cocc1Cc1ccccc1", "product": "COc1[c]occ1Cc1ccccc1 + [H]", "bond_dissociation_enthalpy_ev": 5.214}
{"substituent": "cyano", "molecule": "N#Cc1cocc1Cc1ccccc1", "product": "N#Cc1[c]occ1Cc1ccccc1 + [H]", "bond_dissociation_enthalpy_ev": 5.231}
{"substituent": "bromo", "molecule": "Brc1cocc1Cc1ccccc1", "product": "Brc1[c]occ1Cc1ccccc1 + [H]", "bond_dissociation_enthalpy_ev": 5.250}
{"substituent": "hydroxy", "molecule": "Oc1cocc1Cc1ccccc1", "product": "Oc1[c]occ1Cc1ccccc1 + [H]", "bond_dissociation_enthalpy_ev": 5.253}
{"substituent": "methylsulfonyl", "molecule": "CS(=O)(=O)c1cocc1Cc1ccccc1", "product": "CS(=O)(=O)c1[c]occ1Cc1ccccc1 + [H]", "bond_dissociation_enthalpy_ev": 5.270}

{"substituent": "propynyl", "molecule": "CC#CC(Cc1ccccc1)c1ccccc1", "product": "CC#C[C](Cc1ccccc1)c1ccccc1 + [H]", "bond_dissociation_enthalpy_ev": 3.443}
{"substituent": "cyano", "molecule": "N#CC(Cc1ccccc1)c1ccccc1", "product": "N#C[C](Cc1ccccc1)c1ccccc1 + [H]", "bond_dissociation_enthalpy_ev": 3.568}
{"substituent": "methoxy", "molecule": "COC(Cc1ccccc1)c1ccccc1", "product": "CO[C](Cc1ccccc1)c1ccccc1 + [H]", "bond_dissociation_enthalpy_ev": 3.774}
{"substituent": "methyl", "molecule": "CC(Cc1ccccc1)c1ccccc1", "product": "C[C](Cc1ccccc1)c1ccccc1 + [H]", "bond_dissociation_enthalpy_ev": 3.803}
{"substituent": "bromo", "molecule": "BrC(Cc1ccccc1)c1ccccc1", "product": "Br[C](Cc1ccccc1)c1ccccc1 + [H]", "bond_dissociation_enthalpy_ev": 3.857}
{"substituent": "H", "molecule": "c1ccc(CCc2ccccc2)cc1", "product": "[CH](Cc1ccccc1)c1ccccc1 + [H]", "bond_dissociation_enthalpy_ev": 3.878}
{"substituent": "cyanomethyl", "molecule": "N#CCC(Cc1ccccc1)c1ccccc1", "product": "N#CC[C](Cc1ccccc1)c1ccccc1 + [H]", "bond_dissociation_enthalpy_ev": 3.889}
{"substituent": "methylsulfonyl", "molecule": "CS(=O)(=O)C(Cc1ccccc1)c1ccccc1", "product": "CS(=O)(=O)[C](Cc1ccccc1)c1ccccc1 + [H]", "bond_dissociation_enthalpy_ev": 3.996}

{"substituent": "H", "molecule": "C=CC(CO)OC(C)=O", "product": "C=C[C](CO)OC(C)=O + [H]", "bond_dissociation_enthalpy_ev": 3.646}
{"substituent": "propynyl", "molecule": "C=CC(CO)OC(=O)CC#CC", "product": "C=C[C](CO)OC(=O)CC#CC + [H]", "bond_dissociation_enthalpy_ev": 3.655}
{"substituent": "ethyl", "molecule": "C=CC(CO)OC(=O)CCC", "product": "C=C[C](CO)OC(=O)CCC + [H]", "bond_dissociation_enthalpy_ev": 3.657}
{"substituent": "bromo", "molecule": "C=CC(CO)OC(=O)CBr", "product": "C=C[C](CO)OC(=O)CBr + [H]", "bond_dissociation_enthalpy_ev": 3.670}
{"substituent": "cyano", "molecule": "C=CC(CO)OC(=O)CC#N", "product": "C=C[C](CO)OC(=O)CC#N + [H]", "bond_dissociation_enthalpy_ev": 3.718}
{"substituent": "dihydroxyboryl", "molecule": "C=CC(CO)OC(=O)CB(O)O", "product": "C=C[C](CO)OC(=O)CB(O)O + [H]", "bond_dissociation_enthalpy_ev": 3.766}